# Bond lengths and angles, computed (isolated molecules, atoms numbered as in the SMILES, hydrogens last)

## C1N[C@H]2OCO[C@@H]2N1

bond: length (Å)
C1-N2: 1.519
N2-C3: 1.430
C3-O4: 1.417
O4-C5: 1.433
C5-O6: 1.450
O6-C7: 1.400
C7-N8: 1.445
N8-C1: 1.488
C7-C3: 1.491

angle: value (degrees)
N2-C1-N8: 109.2
C1-N2-C3: 102.4
N2-C3-O4: 123.2
N2-C3-C7: 101.3
O4-C3-C7: 100.1
C3-O4-C5: 101.0
O4-C5-O6: 109.5
C5-O6-C7: 102.0
O6-C7-N8: 124.4
O6-C7-C3: 102.2
N8-C7-C3: 104.1
C7-N8-C1: 96.6

## CCO[C@H]1CO[C@H]2CCCC[C@H]2[C@@H]1C(=O)N[C@@]12CN[C@@H]1CCCN2

bond: length (Å)
C1-C2: 1.510
C2-O3: 1.415
O3-C4: 1.419
C4-C5: 1.523
C5-O6: 1.414
O6-C7: 1.421
C7-C8: 1.518
C8-C9: 1.524
C9-C10: 1.524
C10-C11: 1.524
C11-C12: 1.529
C12-C13: 1.546
C13-C14: 1.517
C14=O15: 1.225
C14-N16: 1.357
N16-C17: 1.456
C17-C18: 1.542
C18-N19: 1.487
N19-C20: 1.479
C20-C21: 1.515
C21-C22: 1.525
C22-C23: 1.520
C23-N24: 1.454
C13-C4: 1.532
C20-C17: 1.544
C12-C7: 1.530
N24-C17: 1.437

angle: value (degrees)
C1-C2-O3: 107.8
C2-O3-C4: 114.1
O3-C4-C5: 113.0
O3-C4-C13: 106.2
C5-C4-C13: 111.5
C4-C5-O6: 112.4
C5-O6-C7: 110.6
O6-C7-C8: 107.9
O6-C7-C12: 109.8
C8-C7-C12: 112.1
C7-C8-C9: 112.2
C8-C9-C10: 110.5
C9-C10-C11: 110.4
C10-C11-C12: 111.2

## CCO[C@H]1CO[C@H]2CCCC[C@@H]2[C@H]1C(=O)N[C@]12CN[C@H]1CCCN2

bond: length (Å)
C1-C2: 1.510
C2-O3: 1.420
O3-C4: 1.417
C4-C5: 1.524
C5-O6: 1.409
O6-C7: 1.420
C7-C8: 1.513
C8-C9: 1.526
C9-C10: 1.526
C10-C11: 1.525
C11-C12: 1.525
C12-C13: 1.533
C13-C14: 1.520
C14=O15: 1.226
C14-N16: 1.355
N16-C17: 1.455
C17-C18: 1.544
C18-N19: 1.490
N19-C20: 1.482
C20-C21: 1.516
C21-C22: 1.534
C22-C23: 1.542
C23-N24: 1.460
C13-C4: 1.531
C20-C17: 1.543
C12-C7: 1.526
N24-C17: 1.438

angle: value (degrees)
C1-C2-O3: 107.7
C2-O3-C4: 114.7
O3-C4-C5: 111.6
O3-C4-C13: 108.5
C5-C4-C13: 108.8
C4-C5-O6: 112.1
C5-O6-C7: 112.0
O6-C7-C8: 108.0
O6-C7-C12: 111.5
C8-C7-C12: 111.4
C7-C8-C9: 110.6
C8-C9-C10: 111.2
C9-C10-C11: 111.1
C10-C11-C12: 111.0

## C=C/C(=C/CC(C)=O)C1CC1

bond: length (Å)
C1=C2: 1.338
C2-C3: 1.466
C3=C4: 1.347
C4-C5: 1.499
C5-C6: 1.522
C6-C7: 1.506
C6=O8: 1.210
C3-C9: 1.491
C9-C10: 1.506
C10-C11: 1.499
C11-C9: 1.507

angle: value (degrees)
C1-C2-C3: 125.6
C2-C3-C4: 118.1
C2-C3-C9: 118.2
C4-C3-C9: 123.6
C3-C4-C5: 127.2
C4-C5-C6: 108.6
C5-C6-C7: 116.0
C5-C6-O8: 121.5
C7-C6-O8: 122.5
C3-C9-C10: 121.4
C3-C9-C11: 119.5
C10-C9-C11: 59.7
C9-C10-C11: 60.2
C10-C11-C9: 60.1

## CSc1cccc(/C=C/CN(C)C)c1

bond: length (Å)
C1-S2: 1.795
S2-C3: 1.759
C3:C4: 1.402
C4:C5: 1.383
C5:C6: 1.393
C6:C7: 1.393
C7-C8: 1.468
C8=C9: 1.337
C9-C10: 1.495
C10-N11: 1.457
N11-C12: 1.452
N11-C13: 1.451
C7:C14: 1.402
C14:C3: 1.389

angle: value (degrees)
C1-S2-C3: 102.7
S2-C3-C4: 116.1
S2-C3-C14: 124.2
C4-C3-C14: 119.7
C3-C4-C5: 119.8
C4-C5-C6: 120.4
C5-C6-C7: 120.5
C6-C7-C8: 118.8
C6-C7-C14: 118.9
C8-C7-C14: 122.3
C7-C8-C9: 127.0
C8-C9-C10: 123.6
C9-C10-N11: 111.8
C10-N11-C12: 110.8

## CSc1cccc(/C=C\CN(C)C)c1

bond: length (Å)
C1-S2: 1.797
S2-C3: 1.760
C3:C4: 1.398
C4:C5: 1.387
C5:C6: 1.390
C6:C7: 1.396
C7-C8: 1.471
C8=C9: 1.341
C9-C10: 1.501
C10-N11: 1.464
N11-C12: 1.452
N11-C13: 1.452
C7:C14: 1.400
C14:C3: 1.393

angle: value (degrees)
C1-S2-C3: 102.4
S2-C3-C4: 116.7
S2-C3-C14: 123.5
C4-C3-C14: 119.7
C3-C4-C5: 119.9
C4-C5-C6: 120.5
C5-C6-C7: 120.2
C6-C7-C8: 119.2
C6-C7-C14: 119.3
C8-C7-C14: 121.5
C7-C8-C9: 127.3
C8-C9-C10: 126.1
C9-C10-N11: 114.2
C10-N11-C12: 111.4